Electron affinities of radicals (calculated, gas phase, 298.15 K, ±1.9 kJ/mol)

radical: anion; electron affinity (kJ/mol)
- [NH]Cc1c[nH]c(F)n1: [NH-]Cc1c[nH]c(F)n1; 74
- CS(=O)[CH]C=[N+]=[N-]: CS(=O)[CH-]C=[N+]=[N-]; 140
- [CH2]S(=O)CC=[N+]=[N-]: [CH2-]S(=O)CC=[N+]=[N-]; 192
- [CH2]S(=O)(=O)N1C=CCC1: [CH2-]S(=O)(=O)N1C=CCC1; 228
- NCC1=C[N]C(F)=N1: NCc1c[n-]c(F)n1; 271